Reaction enthalpies from bond strengths, computed (isolated molecules, 298.15 K, bond dissociation enthalpies in kcal/mol, ±0.5 kcal/mol)

C=CC(C)CC(=O)O + BrBr (bromine) → Br (hydrogen bromide) + C=CC(CBr)CC(=O)O: ΔH -10.8 kcal/mol
  broken: H-C in C=CC(C)CC(=O)O 102.4, Br-Br in BrBr (bromine) 46.0
  formed: H-Br in Br (hydrogen bromide) 87.2, C-Br in C=CC(CBr)CC(=O)O 72.0